## Computed isomers (gas phase, 298.15 K)

### C11H10N4O (±0.7 kcal/mol)

{"isomer": "COc1cnc(/N=N/c2ccccc2)cn1", "relative_enthalpy_kcal_per_mol": 60.2}
{"isomer": "CN(c1ncco1)c1cccc2c[nH]nc12", "relative_enthalpy_kcal_per_mol": 46.4}
{"isomer": "c1nc(NCc2ccc3occc3n2)c[nH]1", "relative_enthalpy_kcal_per_mol": 31.8}
{"isomer": "O=C(Nc1cccnc1)Nc1ccccn1", "relative_enthalpy_kcal_per_mol": 0.0}
{"isomer": "C=C[C@@](O)(c1cccnc1)c1cnncn1", "relative_enthalpy_kcal_per_mol": 68.3}
{"isomer": "NC(=O)N(c1ccccc1)c1ccncn1", "relative_enthalpy_kcal_per_mol": 0.7}
{"isomer": "Cc1ccccc1C(=O)Nc1cncnn1", "relative_enthalpy_kcal_per_mol": 32.5}
{"isomer": "O=C(Nc1ccccc1)Nc1ccnnc1", "relative_enthalpy_kcal_per_mol": 28.0}

### C8H7NO3 (±0.2 kcal/mol)

{"isomer": "C=C(/C=C\\[N+](=O)[O-])c1ccco1", "relative_enthalpy_kcal_per_mol": 5.0}
{"isomer": "C=C(/C=C/[N+](=O)[O-])c1ccco1", "relative_enthalpy_kcal_per_mol": 0.0}